Interaction energies (computed, isolated molecules, molecules kept rigid in the shapes that they have in contact, zero with the same shapes far apart, ±0.1 kcal/mol)

C=C=CC[SiH3] and N-methylacetamide (CNC(C)=O), C···C

distance (Å),interaction energy (kcal/mol)
3.03,-3.1
3.23,-4.9
3.43,-5.3
3.63,-5.1
3.83,-4.6
4.13,-3.7
4.43,-3.0
4.93,-2.0
5.43,-1.3
6.43,-0.6
7.43,-0.3
9.43,-0.1

hydrogen chloride (Cl) and bromomethane (CBr), H···Br

distance (Å),interaction energy (kcal/mol)
2.14,-1.3
2.34,-3.1
2.54,-3.5
2.74,-3.3
2.94,-2.8
3.24,-2.1
3.54,-1.5
4.04,-0.9
4.54,-0.5
5.54,-0.2
6.54,-0.1
8.54,0.0

N#CC/C=N/N and methane (C), C···C

distance (Å),interaction energy (kcal/mol)
3.11,-0.9
3.31,-1.7
3.51,-1.9
3.71,-1.8
3.91,-1.6
4.21,-1.2
4.51,-0.9
5.01,-0.5
5.51,-0.3
6.51,-0.1
7.51,0.0
9.51,0.0

CC(=O)CF and formaldehyde (C=O), O···C

distance (Å),interaction energy (kcal/mol)
2.37,-2.1
2.57,-4.0
2.77,-4.5
2.97,-4.2
3.17,-3.7
3.47,-2.9
3.77,-2.2
4.27,-1.4
4.77,-0.9
5.77,-0.5
6.77,-0.3
8.77,-0.1

[SiH3]/C=C/Br and ethylene oxide (C1CO1), Br···C

distance (Å),interaction energy (kcal/mol)
3.43,-1.9
3.63,-4.0
3.83,-4.5
4.03,-4.2
4.23,-3.7
4.53,-2.8
4.83,-2.1
5.33,-1.3
5.83,-0.8
6.83,-0.3
7.83,-0.2
9.83,-0.1

NC(=O)CC=S and methanol (CO), O···H

distance (Å),interaction energy (kcal/mol)
1.49,-4.3
1.69,-9.7
1.89,-10.9
2.09,-10.2
2.29,-8.9
2.59,-6.7
2.89,-4.9
3.39,-2.8
3.89,-1.7
4.89,-0.7
5.89,-0.4
7.89,-0.1